Enthalpies of isomers of C9H15F3O, computed (isolated molecules, 298.15 K, machine-learned potential, ±1 kJ/mol)

{"isomer": "CC[C@@H]1CCOC[C@H]1CC(F)(F)F", "enthalpy_above_the_lowest_of_these_kj_per_mol": 0}
{"isomer": "CC[C@@H]1CCOC[C@@H]1CC(F)(F)F", "enthalpy_above_the_lowest_of_these_kj_per_mol": 6}